# Computed enthalpies of isomers (gas phase, 298.15 K)

## C16H19N5O2 (±0.014 eV)

isomer,ΔH relative to the lowest isomer listed (eV)
Nc1ccc(C(=O)N[C@@H]2OCCC[C@H]2/C=N\c2ncc[nH]2)cc1,0.000
Nc1ccc(C(=O)N[C@@H]2OCCC[C@H]2/C=N/c2ncc[nH]2)cc1,0.092
Nc1ccc(C(=O)N[C@@H]2OCCC[C@@H]2/C=N/c2ncc[nH]2)cc1,0.106
Nc1ccc(C(=O)N[C@@H]2OCCC[C@@H]2/C=N\c2ncc[nH]2)cc1,0.146

## C11H13NO (±0.01 eV)

isomer,ΔH relative to the lowest isomer listed (eV)
NC[C@H]1C=C[C@@H](c2ccco2)C=C1,0.000
NC[C@H]1C=C[C@H](c2ccco2)C=C1,0.043

## C13H19N (±0.03 eV)

isomer,ΔH relative to the lowest isomer listed (eV)
CC[C@@H]1CC[C@H](c2ccc(N)cc2)C1,0.000
CC(C)(C)C/N=C/Cc1ccccc1,0.536
CC(C)C/C=N/CCc1ccccc1,0.595
c1ccc(CN2CCCCCC2)cc1,0.744
C=CC[C@@H](CN)CCc1ccccc1,0.943
CC(C)CNc1cccc(C2CC2)c1,1.080
CN(C)C/C=C/CCc1ccccc1,1.288
CN(C)c1cccc(CCC2CC2)c1,1.524

## C10H17N (±0.009 eV)

isomer,ΔH relative to the lowest isomer listed (eV)
C1CN[C@@H]2[C@@H](C1)C[C@H]1CC[C@H]12,0.000
C1CN[C@@H]2[C@H](C1)C[C@@H]1CC[C@@H]12,0.017
C1CN[C@@H]2[C@H](C1)C[C@@H]1CC[C@H]12,0.917
C1CN[C@@H]2[C@@H](C1)C[C@H]1CC[C@@H]12,1.294

## C7H7N3O4 (±0.01 eV)

isomer,ΔH relative to the lowest isomer listed (eV)
O=C(O)c1cnc(/C=N/O)c(CO)n1,0.000
O=C(O)c1cnc(/C=N\O)c(CO)n1,0.189

## C10H19NOS (±0.02 eV)

isomer,ΔH relative to the lowest isomer listed (eV)
CS[C@@H]1C[C@H](C)CC[C@H]1NC(C)=O,0.000
CCN1CC[C@@H]2CCSC[C@@]2(O)C1,0.819
C[C@@]12CCC[C@H](SCO)[C@@H]1NCC2,0.898
OCC[C@@H]1CS[C@H]2CCNC[C@@H]2C1,0.960
CS[C@@H]1CO[C@]2(C(C)C)CCN[C@H]12,1.241
C1CNC[C@@H](SC[C@@H]2CCOC2)C1,1.580